## Enthalpies of isomers of C15H15NO, computed (gas phase, 298.15 K, ±0.03 eV)

isomer,relative enthalpy (eV)
C=C[C@@H](O/C=C\c1ccc(C#N)cc1)C(=C)C,2.961
Cc1cc(Cc2ccccc2)cc(C(N)=O)c1,0.000
C=C(C)c1cccnc1-c1ccc(OC)cc1,1.769
O=C(Cc1ccccc1)n1ccc2c1CCC2,1.065